# Acidities (calculated, gas phase, 298.15 K, ±0.02 eV)

## Sc1cncc(C2CC2)c1

ion formed: atom | deprotonation enthalpy (eV)
- [S-]c1cncc(C2CC2)c1: S | 14.512

## CC(=O)CCN(C=O)C[Si](C)(C)C

- CC(=O)[CH-]CN(C=O)C[Si](C)(C)C: C | 15.191
- [CH2-]C(=O)CCN(C=O)C[Si](C)(C)C: C | 15.347

## COC(=O)C1CC(OC(C)=O)OC1=O

- COC(=O)[C-]1CC(OC(C)=O)OC1=O: C | 14.651
- [CH2-]C(=O)OC1CC(C(=O)OC)C(=O)O1: C | 15.474

## CC(C)(C)CC=NCCN

- CC(C)(C)CC=NCC[NH-]: N | 16.826

## C=CCC(=O)c1cccc(C#N)c1

- C=C[CH-]C(=O)c1cccc(C#N)c1: C | 14.662

## CN(C)COC(=O)NCS(C)(=O)=O

- CN(C)COC(=O)[N-]CS(C)(=O)=O: N | 14.829
- [CH2-]S(=O)(=O)CNC(=O)OCN(C)C: C | 15.539
- CN(C)COC(=O)N[CH-]S(C)(=O)=O: C | 15.635

## CC(=O)Nc1c[nH]c2cc(C(N)=O)ccc12

- CC(=O)Nc1c[n-]c2cc(C(N)=O)ccc12: N | 14.494
- CC(=O)[N-]c1c[nH]c2cc(C(N)=O)ccc12: N | 14.935
- CC(=O)Nc1c[nH]c2cc(C([NH-])=O)ccc12: N | 15.303
- [CH2-]C(=O)Nc1c[nH]c2cc(C(N)=O)ccc12: C | 15.919

## Cc1cscc1S(C)(=O)=O

- [CH2-]S(=O)(=O)c1cscc1C: C | 15.684

## NC(=O)c1csc(C(=O)O)n1

- NC(=O)c1csc(C(=O)[O-])n1: O | 14.178
- [NH-]C(=O)c1csc(C(=O)O)n1: N | 15.055